**Computed conformers (gas phase, atoms numbered as in the SMILES, hydrogens last, ±0.1 kcal/mol)**

**CP(C)[C@@H](C[SiH3])N=O**

conformer  shape                                                    relative energy (kcal/mol)
1          C1-P2-C4-C5 -67°; P2-C4-C5-Si6 -55°; P2-C4-N7-O8 100°    0.00
2          C1-P2-C4-C5 -74°; P2-C4-C5-Si6 -168°; P2-C4-N7-O8 -104°  0.23
3          C1-P2-C4-C5 -71°; P2-C4-C5-Si6 -168°; P2-C4-N7-O8 97°    0.48
4          C1-P2-C4-C5 173°; P2-C4-C5-Si6 -171°; P2-C4-N7-O8 -109°  1.97
5          C1-P2-C4-C5 60°; P2-C4-C5-Si6 -166°; P2-C4-N7-O8 -112°   2.63

**O=[N+]([O-])c1cnc2c(OCc3ccccc3)noc2c1**

conformer  shape                                                                          relative energy (kcal/mol)
1          O1-N2-C4-C5 180°; C7-C8-O9-C10 -175°; C8-O9-C10-C11 77°; O9-C10-C11-C12 -114°  0.00
2          O1-N2-C4-C5 -1°; C7-C8-O9-C10 176°; C8-O9-C10-C11 -75°; O9-C10-C11-C12 123°    0.06
3          O1-N2-C4-C5 0°; C7-C8-O9-C10 -180°; C8-O9-C10-C11 180°; O9-C10-C11-C12 89°     0.42
4          O1-N2-C4-C5 0°; C7-C8-O9-C10 179°; C8-O9-C10-C11 -179°; O9-C10-C11-C12 50°     0.50

**C=C(C)C(CC=O)(OC)OC**

conformer  shape                                                                                         relative energy (kcal/mol)
1          C1-C2-C4-C5 117°; C2-C4-C5-C6 -69°; C4-C5-C6-O7 -126°; C2-C4-O8-C9 60°; C2-C4-O10-C11 179°    0.00
2          C1-C2-C4-C5 95°; C2-C4-C5-C6 -57°; C4-C5-C6-O7 133°; C2-C4-O8-C9 -70°; C2-C4-O10-C11 -174°    1.03
3          C1-C2-C4-C5 108°; C2-C4-C5-C6 158°; C4-C5-C6-O7 127°; C2-C4-O8-C9 64°; C2-C4-O10-C11 176°     1.58
4          C1-C2-C4-C5 95°; C2-C4-C5-C6 -71°; C4-C5-C6-O7 -137°; C2-C4-O8-C9 -177°; C2-C4-O10-C11 -69°   1.98
5          C1-C2-C4-C5 -139°; C2-C4-C5-C6 176°; C4-C5-C6-O7 -126°; C2-C4-O8-C9 -74°; C2-C4-O10-C11 -67°  2.51

**CS[C@@]1(NN)C[C@@H]1/N=C\c1cccc(C(=O)O)c1**

conformer  shape                                                                                        relative energy (kcal/mol)
1          C1-S2-C3-N4 -67°; S2-C3-N4-N5 -76°; C3-N4-N5-H23 -93°; C6-C7-N8-C9 170°; N8-C9-C10-C11 44°   0.00
2          C1-S2-C3-N4 -72°; S2-C3-N4-N5 -73°; C3-N4-N5-H23 -84°; C6-C7-N8-C9 124°; N8-C9-C10-C11 145°  0.49
3          C1-S2-C3-N4 83°; S2-C3-N4-N5 -77°; C3-N4-N5-H23 -86°; C6-C7-N8-C9 145°; N8-C9-C10-C11 -135°  1.21
4          C1-S2-C3-N4 66°; S2-C3-N4-N5 51°; C3-N4-N5-H23 85°; C6-C7-N8-C9 52°; N8-C9-C10-C11 37°       1.73
5          C1-S2-C3-N4 -69°; S2-C3-N4-N5 -67°; C3-N4-N5-H23 174°; C6-C7-N8-C9 168°; N8-C9-C10-C11 45°   1.96

**CS[C@@]1(NN)C[C@H]1/N=C/c1cccc(C(=O)O)c1**

conformer  shape                                                                                       relative energy (kcal/mol)
1          C1-S2-C3-N4 74°; S2-C3-N4-N5 55°; C3-N4-N5-H23 82°; C6-C7-N8-C9 -143°; N8-C9-C10-C11 179°   0.00
2          C1-S2-C3-N4 78°; S2-C3-N4-N5 64°; C3-N4-N5-H23 165°; C6-C7-N8-C9 -140°; N8-C9-C10-C11 -1°   1.66
3          C1-S2-C3-N4 -146°; S2-C3-N4-N5 63°; C3-N4-N5-H23 83°; C6-C7-N8-C9 -149°; N8-C9-C10-C11 3°   2.43
4          C1-S2-C3-N4 70°; S2-C3-N4-N5 75°; C3-N4-N5-H23 34°; C6-C7-N8-C9 -143°; N8-C9-C10-C11 -179°  2.78

**CS[C@@]1(NN)C[C@H]1/N=C\c1cccc(C(=O)O)c1**

conformer  shape                                                                                       relative energy (kcal/mol)
1          C1-S2-C3-N4 -153°; S2-C3-N4-N5 63°; C3-N4-N5-H23 82°; C6-C7-N8-C9 180°; N8-C9-C10-C11 138°  0.00
2          C1-S2-C3-N4 71°; S2-C3-N4-N5 54°; C3-N4-N5-H23 -33°; C6-C7-N8-C9 -55°; N8-C9-C10-C11 -36°   0.05
3          C1-S2-C3-N4 66°; S2-C3-N4-N5 75°; C3-N4-N5-H23 34°; C6-C7-N8-C9 -171°; N8-C9-C10-C11 146°   1.06
4          C1-S2-C3-N4 67°; S2-C3-N4-N5 73°; C3-N4-N5-H23 -81°; C6-C7-N8-C9 -172°; N8-C9-C10-C11 -37°  1.22